Acidities of CCc1cc(C2CC2)[nH]n1 (calculated, gas phase, 298.15 K, from a machine-learned potential, ±0.02 eV):

ion formed: atom | deprotonation enthalpy (eV)
- CCc1cc(C2CC2)[n-]n1: N | 15.312